## Enthalpies of isomers (calculated, isolated molecules, 298.15 K, machine-learned potential, ±1.4 kJ/mol)

### C14H23N3O5S

isomer                                                 enthalpy above the lowest of these (kJ/mol)
CN(C)[C@@]12CC[C@H](S(=O)(=O)c3nnco3)CCC[C@H]1COCO2    10
CN(C)[C@@]12CC[C@@H](S(=O)(=O)c3nnco3)CCC[C@H]1COCO2   11
CN(C)[C@@]12CC[C@H](S(=O)(=O)c3nnco3)CCC[C@@H]1COCO2   3
CN(C)[C@@]12CC[C@@H](S(=O)(=O)c3nnco3)CCC[C@@H]1COCO2  0

### C10H22N3O2PS

isomer                                          enthalpy above the lowest of these (kJ/mol)
CP(C)N1NC[C@@H]2C[C@H](S(N)(=O)=O)CCC[C@H]21    2
CP(C)N1NC[C@@H]2C[C@@H](S(N)(=O)=O)CCC[C@@H]21  6
CP(C)N1NC[C@@H]2C[C@@H](S(N)(=O)=O)CCC[C@H]21   0
CP(C)N1NC[C@@H]2C[C@H](S(N)(=O)=O)CCC[C@@H]21   2

### C8H9BrO3

isomer                     enthalpy above the lowest of these (kJ/mol)
O=C(Cc1ccco1)C[C@@H](O)Br  55
OC(O)(Br)COc1ccccc1        15
O=C(O)[C@@H](Br)CCc1ccco1  0